**Calculated effects of one substituent (isolated molecules, 298.15 K, machine-learned potential, ±0.03 eV)**

Bond dissociation enthalpy:

| substituent | molecule | product | bond dissociation enthalpy (eV) |
| --- | --- | --- | --- |
| H | NCCNc1ccccc1 | NCCNc1[c]cccc1 + [H] | 4.877 |
| acetyl | CC(=O)c1cccc(NCCN)c1 | CC(=O)c1cc[c]c(NCCN)c1 + [H] | 4.884 |
| benzyl | NCCNc1cccc(Cc2ccccc2)c1 | NCCNc1[c]ccc(Cc2ccccc2)c1 + [H] | 4.885 |
| carboxy | NCCNc1cccc(C(=O)O)c1 | NCCNc1[c]ccc(C(=O)O)c1 + [H] | 4.899 |
| vinyl | C=Cc1cccc(NCCN)c1 | C=Cc1cc[c]c(NCCN)c1 + [H] | 4.902 |
| tert-butyl | CC(C)(C)c1cccc(NCCN)c1 | CC(C)(C)c1cc[c]c(NCCN)c1 + [H] | 4.920 |
| acetoxy | CC(=O)Oc1cccc(NCCN)c1 | CC(=O)Oc1cc[c]c(NCCN)c1 + [H] | 4.922 |
| bromo | NCCNc1cccc(Br)c1 | NCCNc1[c]ccc(Br)c1 + [H] | 4.938 |

Deprotonation enthalpy:

| substituent | molecule | product | deprotonation enthalpy (eV) |
| --- | --- | --- | --- |
| acetoxy | CC(=O)Oc1cc2cccc(N)c2[nH]1 | CC(=O)Oc1cc2cccc(N)c2[n-]1 | 14.580 |
| bromo | Nc1cccc2cc(Br)[nH]c12 | Nc1cccc2cc(Br)[n-]c12 | 14.585 |
| fluoro | Nc1cccc2cc(F)[nH]c12 | Nc1cccc2cc(F)[n-]c12 | 14.595 |
| carbamoyl | NC(=O)c1cc2cccc(N)c2[nH]1 | NC(=O)c1cc2cccc(N)c2[n-]1 | 14.610 |
| phenyl | Nc1cccc2cc(-c3ccccc3)[nH]c12 | Nc1cccc2cc(-c3ccccc3)[n-]c12 | 14.751 |
| hydroxymethyl | Nc1cccc2cc(CO)[nH]c12 | Nc1cccc2cc(CO)[n-]c12 | 14.766 |
| vinyl | C=Cc1cc2cccc(N)c2[nH]1 | C=Cc1cc2cccc(N)c2[n-]1 | 14.913 |
| H | Nc1cccc2cc[nH]c12 | Nc1cccc2cc[n-]c12 | 15.050 |

Diels-Alder reaction with 1,3-butadiene with C=CC=C:

| substituent | molecule | product | reaction enthalpy (eV) |
| --- | --- | --- | --- |
| carboxy | C=CC(OC(=O)CC(=O)O)S(C)(=O)=O | CS(=O)(=O)C(OC(=O)CC(=O)O)C1CC=CCC1 | -1.799 |
| chloromethyl | C=CC(OC(=O)CCCl)S(C)(=O)=O | CS(=O)(=O)C(OC(=O)CCCl)C1CC=CCC1 | -1.783 |
| silyl | C=CC(OC(=O)C[SiH3])S(C)(=O)=O | CS(=O)(=O)C(OC(=O)C[SiH3])C1CC=CCC1 | -1.778 |
| 2-thienyl | C=CC(OC(=O)Cc1cccs1)S(C)(=O)=O | CS(=O)(=O)C(OC(=O)Cc1cccs1)C1CC=CCC1 | -1.754 |
| H | C=CC(OC(C)=O)S(C)(=O)=O | CC(=O)OC(C1CC=CCC1)S(C)(=O)=O | -1.753 |
| formyl | C=CC(OC(=O)CC=O)S(C)(=O)=O | CS(=O)(=O)C(OC(=O)CC=O)C1CC=CCC1 | -1.710 |